# Bonds broken and formed, calculated (gas phase, 298.15 K, bond dissociation enthalpies in kJ/mol, ±3 kJ/mol)

CC(C)c1ccc2cc(S(C)(=O)=O)oc2c1 + chlorine (ClCl) → CC(CCl)c1ccc2cc(S(C)(=O)=O)oc2c1 + hydrogen chloride (Cl)
Broken: C-H in CC(C)c1ccc2cc(S(C)(=O)=O)oc2c1 425.3, Cl-Cl in chlorine (ClCl) 242.0
Formed: C-Cl in CC(CCl)c1ccc2cc(S(C)(=O)=O)oc2c1 354.7, H-Cl in hydrogen chloride (Cl) 431.1
ΔH = 667.3 - 785.8 = -118.5 kJ/mol